Calculated heats of reaction (gas phase, 298.15 K, ±0.4 to 0.9 kcal/mol):

reaction: heat of reaction (kcal/mol); ΔG (kcal/mol)
- Oc1ccc(O)nn1 + O[N+](=O)[O-] (nitric acid) ⇌ O=[N+]([O-])c1cc(O)nnc1O + O (water): -22.2; -21.0
- CCC(Cl)c1ccc(C)cc1 + ClCl (chlorine) ⇌ CCC(Cl)c1ccc(C)c(Cl)c1 + Cl (hydrogen chloride): -30.1; -28.8
- CCOC + C (methane) ⇌ CC (ethane) + COC (dimethyl ether): 5.8; 5.5
- CN(C)c1cccc(C(=O)OCCO)c1 ⇌ C=COC(=O)c1cccc(N(C)C)c1 + O (water): 9.2; -2.6
- C=Cc1cnccc1C(C)(C)C + O (water) ⇌ CC(C)(C)c1ccncc1CCO: -6.4; 4.7
- CC1CCC(c2ccccc2)CC1 + O[N+](=O)[O-] (nitric acid) ⇌ CC1CCC(c2ccccc2[N+](=O)[O-])CC1 + O (water): -27.9; -26.2
- CN(CN)C(=O)CC(F)F + ClCl (chlorine) ⇌ CN(CN)C(=O)C(Cl)C(F)F + Cl (hydrogen chloride): -24.1; -23.2
- N#CC=CCC(=O)O + C=CC=C (1,3-butadiene) ⇌ N#CC1CC=CCC1CC(=O)O: -40.8; -25.6